## Computed vibrations (gas phase, harmonic)

### CS[C@H]1O[C@]1(/N=C(/[C@@H]1C[C@@H](C)C[C@H](S)C1)[N+](=O)[O-])NC(C)=O, C13H21N3O4S2

Frequencies (harmonic, cm-1): 19, 26, 34, 48, 53, 55, 69, 76, 82, 87, 121, 122, 149, 157, 166, 176, 187, 192, 206, 213, 236, 260, 298, 313, 334, 355, 364, 393, 399, 434, 442, 446, 465, 533, 558, 584, 604, 620, 645, 664, 689, 728, 772, 790, 808, 820, 837, 862, 875, 887, 891, 921, 933, 958, 980, 983, 993, 998, 1005, 1024, 1044, 1054, 1061, 1079, 1104, 1118, 1130, 1161, 1168, 1184, 1236, 1254, 1261, 1276, 1281, 1297, 1313, 1318, 1351, 1362, 1367, 1375, 1384, 1387, 1397, 1404, 1406, 1423, 1447, 1473, 1476, 1481, 1485, 1486, 1496, 1498, 1510, 1512, 1522, 1608, 1764, 1769, 2701, 3020, 3021, 3038, 3043, 3044, 3051, 3055, 3056, 3060, 3075, 3081, 3099, 3114, 3115, 3132, 3154, 3156, 3160, 3170, 3622
Zero-point energy: 215.3 kcal/mol
Entropy at 298.15 K (vibrations below 60 cm^-1 counted as 60): 704.6 J/(mol K)
Rotational constants (GHz): 0.312, 0.152, 0.135

### CS[C@H]1O[C@@]1(/N=C(/[C@H]1C[C@@H](C)C[C@H](S)C1)[N+](=O)[O-])NC(C)=O, C13H21N3O4S2

Frequencies (harmonic, cm-1): 18, 25, 40, 50, 58, 65, 69, 81, 86, 91, 112, 123, 130, 136, 155, 174, 190, 194, 230, 237, 247, 272, 284, 301, 327, 354, 372, 392, 401, 441, 444, 461, 489, 524, 532, 570, 602, 632, 634, 653, 691, 726, 732, 778, 816, 841, 856, 862, 874, 895, 905, 917, 932, 938, 952, 987, 996, 1003, 1004, 1020, 1034, 1062, 1074, 1091, 1109, 1119, 1125, 1156, 1175, 1185, 1240, 1243, 1277, 1280, 1291, 1306, 1315, 1319, 1339, 1356, 1362, 1365, 1390, 1392, 1393, 1406, 1410, 1412, 1418, 1477, 1477, 1480, 1481, 1494, 1495, 1499, 1506, 1506, 1532, 1598, 1764, 1778, 2704, 3005, 3012, 3026, 3032, 3034, 3046, 3053, 3054, 3067, 3076, 3081, 3098, 3102, 3113, 3119, 3127, 3147, 3163, 3174, 3568
Zero-point energy: 215.1 kcal/mol
Entropy at 298.15 K (vibrations below 60 cm^-1 counted as 60): 704.0 J/(mol K)
Rotational constants (GHz): 0.390, 0.141, 0.125

### C[Si](C)(C)[C@H]1CCCS[C@H](/C=N/[C@H]2CCCCO2)SC1, C15H29NOS2Si

Frequencies (harmonic, cm-1): 15, 22, 37, 39, 64, 80, 103, 131, 140, 147, 148, 156, 164, 182, 188, 199, 202, 214, 230, 243, 249, 251, 278, 304, 337, 342, 366, 378, 413, 460, 465, 473, 505, 537, 566, 604, 632, 658, 677, 695, 698, 702, 712, 736, 762, 764, 780, 798, 827, 828, 854, 856, 863, 871, 880, 886, 938, 945, 956, 974, 988, 990, 1023, 1040, 1067, 1081, 1101, 1104, 1124, 1134, 1138, 1162, 1176, 1181, 1204, 1207, 1239, 1248, 1269, 1276, 1286, 1287, 1288, 1295, 1302, 1304, 1329, 1332, 1347, 1369, 1374, 1383, 1390, 1391, 1395, 1398, 1416, 1456, 1460, 1461, 1465, 1469, 1473, 1478, 1478, 1485, 1485, 1487, 1499, 1502, 1512, 1714, 2960, 2972, 2985, 3013, 3021, 3022, 3023, 3026, 3027, 3037, 3040, 3052, 3059, 3062, 3068, 3068, 3087, 3093, 3100, 3103, 3104, 3105, 3105, 3106, 3107, 3112, 3118, 3123, 3155
Zero-point energy: 265.1 kcal/mol
Entropy at 298.15 K (vibrations below 60 cm^-1 counted as 60): 676.9 J/(mol K)
Rotational constants (GHz): 0.493, 0.125, 0.120

### C[Si](C)(C)[C@H]1CCCS[C@H](/C=N\[C@H]2CCCCO2)SC1, C15H29NOS2Si

Frequencies (harmonic, cm-1): 18, 29, 35, 45, 67, 77, 111, 124, 135, 145, 154, 158, 172, 190, 197, 200, 216, 218, 235, 245, 251, 271, 282, 288, 323, 342, 350, 408, 446, 451, 457, 474, 507, 542, 559, 606, 635, 657, 677, 690, 698, 701, 708, 740, 757, 764, 780, 805, 824, 826, 852, 860, 862, 870, 873, 882, 930, 934, 954, 962, 969, 981, 1017, 1053, 1063, 1080, 1089, 1100, 1106, 1122, 1138, 1163, 1179, 1183, 1206, 1215, 1231, 1239, 1255, 1275, 1287, 1287, 1291, 1294, 1304, 1307, 1328, 1332, 1349, 1370, 1385, 1390, 1392, 1399, 1402, 1419, 1441, 1456, 1458, 1462, 1464, 1469, 1472, 1479, 1479, 1483, 1484, 1488, 1497, 1498, 1511, 1716, 2968, 2975, 2982, 3012, 3019, 3022, 3023, 3024, 3028, 3040, 3048, 3059, 3066, 3068, 3069, 3085, 3090, 3093, 3104, 3105, 3106, 3108, 3108, 3109, 3110, 3112, 3122, 3133, 3138
Zero-point energy: 265.3 kcal/mol
Entropy at 298.15 K (vibrations below 60 cm^-1 counted as 60): 673.6 J/(mol K)
Rotational constants (GHz): 0.636, 0.121, 0.116